## Conformers (calculated, gas phase, atoms numbered as in the SMILES, hydrogens last, from a machine-learned potential, ±0.1 kcal/mol)

### CNCN(c1cn(CCO)nn1)[C@@]12CCN[C@H]1CNC2

conformer: shape | relative energy (kcal/mol)
1: C1-N2-C3-N4 176°; N2-C3-N4-C5 -122°; C3-N4-C5-C6 131°; C6-N7-C8-C9 75°; N7-C8-C9-O10 -61°; hydrogen bond O10-H···N16 1.98 Å | 0.00
2: C1-N2-C3-N4 -169°; N2-C3-N4-C5 -65°; C3-N4-C5-C6 -30°; C6-N7-C8-C9 -136°; N7-C8-C9-O10 -71°; hydrogen bond O10-H···N11 2.07 Å | 2.75
3: C1-N2-C3-N4 56°; N2-C3-N4-C5 68°; C3-N4-C5-C6 -117°; C6-N7-C8-C9 77°; N7-C8-C9-O10 -67° | 3.10
4: C1-N2-C3-N4 57°; N2-C3-N4-C5 69°; C3-N4-C5-C6 -119°; C6-N7-C8-C9 93°; N7-C8-C9-O10 -178° | 4.98
5: C1-N2-C3-N4 -80°; N2-C3-N4-C5 98°; C3-N4-C5-C6 86°; C6-N7-C8-C9 -137°; N7-C8-C9-O10 -72°; hydrogen bond O10-H···N11 2.05 Å | 5.70

### CNCN(c1cncc(F)n1)C(C)C

1: C1-N2-C3-N4 178°; N2-C3-N4-C5 81°; C3-N4-C5-C6 -177°; C3-N4-C12-C13 -35° | 0.00
2: C1-N2-C3-N4 176°; N2-C3-N4-C5 84°; C3-N4-C5-C6 -17°; C3-N4-C12-C13 53° | 0.09
3: C1-N2-C3-N4 -59°; N2-C3-N4-C5 98°; C3-N4-C5-C6 -174°; C3-N4-C12-C13 -33° | 0.60
4: C1-N2-C3-N4 58°; N2-C3-N4-C5 79°; C3-N4-C5-C6 -8°; C3-N4-C12-C13 56° | 0.76
5: C1-N2-C3-N4 -56°; N2-C3-N4-C5 96°; C3-N4-C5-C6 8°; C3-N4-C12-C13 -35° | 0.92

### CNCN(c1nc(O)n[nH]1)c1ncc(S(C)(=O)=O)o1

1: C1-N2-C3-N4 -59°; N2-C3-N4-C5 103°; C3-N4-C5-N6 5°; N6-C7-O8-H26 -180°; C3-N4-C11-N12 175°; hydrogen bond N10-H···N12 2.09 Å | 0.00
2: C1-N2-C3-N4 60°; N2-C3-N4-C5 71°; C3-N4-C5-N6 1°; N6-C7-O8-H26 2°; C3-N4-C11-N12 179°; hydrogen bond N10-H···N12 2.10 Å | 0.01
3: C1-N2-C3-N4 -58°; N2-C3-N4-C5 103°; C3-N4-C5-N6 7°; N6-C7-O8-H26 1°; C3-N4-C11-N12 174°; hydrogen bond N10-H···N12 2.10 Å | 0.52
4: C1-N2-C3-N4 -59°; N2-C3-N4-C5 -69°; C3-N4-C5-N6 -6°; N6-C7-O8-H26 -1°; C3-N4-C11-N12 -2° | 2.61
5: C1-N2-C3-N4 -84°; N2-C3-N4-C5 102°; C3-N4-C5-N6 5°; N6-C7-O8-H26 1°; C3-N4-C11-N12 174°; hydrogen bond N10-H···N12 2.08 Å | 2.65

### CNCN[C@@H](OC(=O)O)c1c[nH]cn1

1: C1-N2-C3-N4 -175°; N2-C3-N4-C5 -84°; C3-N4-C5-O6 62°; N4-C5-O6-C7 -141°; C5-O6-C7-O8 135°; hydrogen bond O9-H···N14 1.75 Å | 0.00
2: C1-N2-C3-N4 -55°; N2-C3-N4-C5 -101°; C3-N4-C5-O6 -57°; N4-C5-O6-C7 -71°; C5-O6-C7-O8 -3°; hydrogen bond N2-H···N14 2.28 Å | 0.31
3: C1-N2-C3-N4 63°; N2-C3-N4-C5 72°; C3-N4-C5-O6 142°; N4-C5-O6-C7 -145°; C5-O6-C7-O8 3° | 0.71
4: C1-N2-C3-N4 -79°; N2-C3-N4-C5 -74°; C3-N4-C5-O6 61°; N4-C5-O6-C7 56°; C5-O6-C7-O8 1°; hydrogen bond N4-H···O8 2.27 Å | 1.07
5: C1-N2-C3-N4 -67°; N2-C3-N4-C5 -175°; C3-N4-C5-O6 159°; N4-C5-O6-C7 -158°; C5-O6-C7-O8 2° | 1.37